# Electron affinities of radicals (computed, isolated molecules, 298.15 K, ±2 kJ/mol)

radical,anion,electron affinity (kJ/mol)
CC1[CH]C(=O)N(CO)CC1,CC1[CH-]C(=O)N(CO)CC1,169
CN(C)C=CC(O)[CH]C(=O)O,CN(C)C=CC(O)[CH-]C(=O)O,201
[NH]c1ccc(C(=N)COc2ccccc2)cc1,N=C(COc1ccccc1)c1ccc([NH-])cc1,213
CC1CCN(C[O])C(=O)C1,CC1CCN(C[O-])C(=O)C1,235
[CH2]C(=O)OC1=NOCC1,[CH2-]C(=O)OC1=NOCC1,240
[NH]C(=O)c1cc2ccc(F)cc2o1,[NH-]C(=O)c1cc2ccc(F)cc2o1,320
CN(C)C=CC(O)CC([O])=O,CN(C)C=CC(O)CC(=O)[O-],366
[O]C(=O)OCc1cccs1,O=C([O-])OCc1cccs1,374